Reaction enthalpies from bond strengths (computed, isolated molecules, 298.15 K, bond dissociation enthalpies in kcal/mol, machine-learned potential, ±0.5 kcal/mol):

CC(C)C=CO + hydrogen bromide (Br) → bromomethane (CBr) + CCC=CO; broken C-C in CC(C)C=CO 74.2, Br-H in hydrogen bromide (Br) 87.2; formed C-Br in bromomethane (CBr) 70.2, C-H in CCC=CO 84.6; ΔH 161.4 - 154.8 = 6.6 kcal/mol

C=C(C)CC=NC + methane (C) → isobutene (C=C(C)C) + CC=NC; broken C-C in C=C(C)CC=NC 87.3, C-H in methane (C) 104.7; formed C-C in isobutene (C=C(C)C) 99.2, C-H in CC=NC 90.9; ΔH 192.0 - 190.1 = 1.9 kcal/mol

C=CC(S)SC#N + ammonia (N) → C=CC(N)SC#N + hydrogen sulfide (S); broken C-S in C=CC(S)SC#N 57.8, N-H in ammonia (N) 107.2; formed C-N in C=CC(N)SC#N 74.2, S-H in hydrogen sulfide (S) 90.9; ΔH 165.0 - 165.1 = -0.1 kcal/mol

COOC(=O)CC(N)=O + methane (C) → methylamine (CN) + COOC(=O)CC=O; broken N-C in COOC(=O)CC(N)=O 101.8, C-H in methane (C) 104.7; formed N-C in methylamine (CN) 84.2, C-H in COOC(=O)CC=O 89.9; ΔH 206.5 - 174.1 = 32.4 kcal/mol

O=CC(=O)C=O + hydrogen ([H][H]) → formaldehyde (C=O) + glyoxal (O=CC=O); broken C-C in O=CC(=O)C=O 65.8, H-H in hydrogen ([H][H]) 104.1; formed C-H in formaldehyde (C=O) 88.1, C-H in glyoxal (O=CC=O) 87.6; ΔH 169.9 - 175.7 = -5.8 kcal/mol